Calculated enthalpies of homolysis (isolated molecules, 298.15 K, ±1.9 kJ/mol):

**N#CC1CCC1=O**

| bond | radicals formed | enthalpy of homolysis (kJ/mol) |
| --- | --- | --- |
| C-C | [C]#N + O=C1[CH]CC1 | 463.5 |
| C-H | N#CC1[CH]CC1=O + [H] | 426.1 |
| C-H | N#CC1C[CH]C1=O + [H] | 389.7 |
| C-H | N#C[C]1CCC1=O + [H] | 366.6 |

**N#CCC1CCC1=O**

| bond | radicals formed | enthalpy of homolysis (kJ/mol) |
| --- | --- | --- |
| C-C | [C]#N + [CH2]C1CCC1=O | 499.2 |
| C-H | N#CCC1[CH]CC1=O + [H] | 425.1 |
| C-H | N#CCC1C[CH]C1=O + [H] | 392.2 |
| C-H | N#C[CH]C1CCC1=O + [H] | 385.7 |
| C-H | N#CC[C]1CCC1=O + [H] | 383.3 |
| C-C | [CH2]C#N + O=C1[CH]CC1 | 319.3 |

**N#Cc1ccc(C2CCC2=O)cc1**

| bond | radicals formed | enthalpy of homolysis (kJ/mol) |
| --- | --- | --- |
| C-C | [C]#N + O=C1CCC1c1cc[c]cc1 | 561.5 |
| C-H | N#Cc1[c]cc(C2CCC2=O)cc1 + [H] | 478.7 |
| C-H | N#Cc1c[c]c(C2CCC2=O)cc1 + [H] | 473.1 |
| C-H | N#Cc1ccc(C2[CH]CC2=O)cc1 + [H] | 424.1 |
| C-C | N#Cc1cc[c]cc1 + O=C1[CH]CC1 | 406.2 |
| C-H | N#Cc1ccc(C2C[CH]C2=O)cc1 + [H] | 392.7 |
| C-H | N#Cc1ccc([C]2CCC2=O)cc1 + [H] | 337.3 |

**NC(=O)C1CCC1=O**

| bond | radicals formed | enthalpy of homolysis (kJ/mol) |
| --- | --- | --- |
| N-H | [NH]C(=O)C1CCC1=O + [H] | 478.0 |
| C-H | NC(=O)C1[CH]CC1=O + [H] | 427.5 |
| C-N | [NH2] + O=[C]C1CCC1=O | 426.6 |
| C-H | NC(=O)C1C[CH]C1=O + [H] | 390.7 |
| C-H | NC(=O)[C]1CCC1=O + [H] | 376.0 |
| C-C | N[C]=O + O=C1[CH]CC1 | 346.2 |